Electron affinities of radicals (computed, gas phase, 298.15 K, ±0.019 eV):

radical: anion; electron affinity (eV)
C=CCCC=N[O]: C=CCCC=N[O-]; 1.591
[C]#CC1C=CC=C1: [C-]#CC1C=CC=C1; 3.019